# Reaction energies (computed, gas phase, 298.15 K, machine-learned potential, ±0.03 eV)

reaction	type	ΔH (eV)
SC1CCC(Cl)CC1 + ClCl ⇌ SC1CCC(Cl)(Cl)CC1 + Cl	chlorination of a saturated carbon	-1.262
SC1CCC(Cl)CC1 + O ⇌ OC1CCC(S)CC1 + Cl	exchange of chlorine for hydroxyl	0.248
SC1CCC(Cl)CC1 + ClCl ⇌ SC1CCC(Cl)CC1Cl + Cl	chlorination of a saturated carbon	-1.327
SC1CCC(Cl)CC1 ⇌ SC1CC=CCC1 + Cl	loss of hydrogen chloride	0.704